# Calculated tautomeric equilibria (gas phase, 298.15 K, ±2 kJ/mol)

tautomer A: tautomer B | ΔH (A to B) (kJ/mol) | ΔG (A to B) (kJ/mol)
- CCC=C(O)c1cccc(OC)c1: CCCC(=O)c1cccc(OC)c1 | -50 | -50
- CCCC(=O)C1=CC=CC(=S)C1: CCCC(=O)c1cccc(S)c1 | -101 | -100
- CCC=C(O)c1cccc(S)c1: CCCC(=O)c1cccc(S)c1 | -47 | -47
- CCC=C(O)C1=CC=CC(=S)C1: CCCC(=O)c1cccc(S)c1 | -138 | -138
- CCc1cccc(C(O)=CC#N)c1: CCc1cccc(C(=O)CC#N)c1 | -14 | -15
- CCc1cccc(C(O)=CC(=O)OC)c1: CCc1cccc(C(=O)CC(=O)OC)c1 | 8 | 5
- CCc1cccc(C(O)=CC(C)(C)C)c1: CCc1cccc(C(=O)CC(C)(C)C)c1 | -51 | -50
- CCc1cccc(C(O)=CC(C)C)c1: CCc1cccc(C(=O)CC(C)C)c1 | -48 | -47